## Calculated conformers of C[S@@](=O)C[C@@H](CC=O)[C@@H]1CO1 (gas phase, atoms numbered as in the SMILES, hydrogens last, ±0.4 kJ/mol)

conformer  shape                                                                                       energy above the lowest (kJ/mol)
1          C1-S2-C4-C5 -180°; S2-C4-C5-C6 62°; C4-C5-C6-C7 55°; C5-C6-C7-O8 14°; C4-C5-C9-C10 141°     0.00
2          C1-S2-C4-C5 179°; S2-C4-C5-C6 57°; C4-C5-C6-C7 51°; C5-C6-C7-O8 21°; C4-C5-C9-C10 140°      0.14
3          C1-S2-C4-C5 -175°; S2-C4-C5-C6 -47°; C4-C5-C6-C7 -65°; C5-C6-C7-O8 -1°; C4-C5-C9-C10 -100°  3.38
4          C1-S2-C4-C5 -166°; S2-C4-C5-C6 -43°; C4-C5-C6-C7 -159°; C5-C6-C7-O8 10°; C4-C5-C9-C10 137°  5.15
5          C1-S2-C4-C5 171°; S2-C4-C5-C6 -70°; C4-C5-C6-C7 -72°; C5-C6-C7-O8 100°; C4-C5-C9-C10 -103°  8.99